Bonds broken and formed (calculated, isolated molecules, 298.15 K, bond dissociation enthalpies in kJ/mol, ±2 kJ/mol):

Brc1cc(C2CC2)on1 + CCl → CC1CC1 + Clc1cc(Br)no1
Broken: C-C in Brc1cc(C2CC2)on1 511.4, C-Cl in CCl 349.7
Formed: C-C in CC1CC1 412.3, C-Cl in Clc1cc(Br)no1 414.9
ΔH = 861.1 - 827.2 = 33.9 kJ/mol

CCCNC(=O)c1ccccc1 + C → CCCC + NC(=O)c1ccccc1
Broken: C-N in CCCNC(=O)c1ccccc1 396.1, C-H in C 438.0
Formed: C-C in CCCC 373.9, N-H in NC(=O)c1ccccc1 461.9
ΔH = 834.1 - 835.8 = -1.7 kJ/mol

CCC(C)CBr + S → CCC(C)CS + Br
Broken: C-Br in CCC(C)CBr 301.7, S-H in S 380.5
Formed: C-S in CCC(C)CS 314.1, Br-H in Br 364.7
ΔH = 682.2 - 678.8 = 3.4 kJ/mol